# Calculated bond dissociation enthalpies of C=CCc1cccc(CC(F)(F)F)c1 (gas phase, 298.15 K, from a machine-learned potential, ±2 kJ/mol)

bond	radicals formed	bond dissociation enthalpy (kJ/mol)
C-F	C=CCc1cccc(C[C](F)F)c1 + [F] (fluorine atom)	534
C-H	C=CCc1cc[c]c(CC(F)(F)F)c1 + [H] (hydrogen atom)	474
C-H	C=CCc1[c]c(CC(F)(F)F)ccc1 + [H] (hydrogen atom)	473
C-H	C=CCc1[c]ccc(CC(F)(F)F)c1 + [H] (hydrogen atom)	473
C-H	C=CCc1c[c]cc(CC(F)(F)F)c1 + [H] (hydrogen atom)	472
C-H	[CH]=CCc1cccc(CC(F)(F)F)c1 + [H] (hydrogen atom)	467
C-H	C=[C]Cc1cccc(CC(F)(F)F)c1 + [H] (hydrogen atom)	451
C-C	C=CCc1c[c]ccc1 + [CH2]C(F)(F)F	442
C-H	C=CCc1cccc([CH]C(F)(F)F)c1 + [H] (hydrogen atom)	383
C-C	[CH2]c1cccc(CC=C)c1 + F[C](F)F	372
C-C	[CH2]C=C (allyl radical) + FC(F)(F)Cc1c[c]ccc1	371
C-C	[CH]=C (vinyl radical) + [CH2]c1cccc(CC(F)(F)F)c1	370
C-H	C=C[CH]c1cccc(CC(F)(F)F)c1 + [H] (hydrogen atom)	342